**Conformers, computed (isolated molecules, atoms numbered as in the SMILES, hydrogens last, from a machine-learned potential, ±0.004 eV)**

OC[C@@H]1O[C@H]1Oc1ccccc1

conformer: shape | relative energy (eV)
1: H13-O1-C2-C3 -53°; O1-C2-C3-O4 41°; O4-C5-O6-C7 -86°; C5-O6-C7-C8 21° | 0.000
2: H13-O1-C2-C3 56°; O1-C2-C3-O4 -70°; O4-C5-O6-C7 -86°; C5-O6-C7-C8 -160° | 0.044
3: H13-O1-C2-C3 -54°; O1-C2-C3-O4 42°; O4-C5-O6-C7 164°; C5-O6-C7-C8 -9° | 0.089
4: H13-O1-C2-C3 -64°; O1-C2-C3-O4 170°; O4-C5-O6-C7 -85°; C5-O6-C7-C8 20° | 0.104

C=CC[SiH2]NC(C)=O

1: C1-C2-C3-Si4 101°; C2-C3-Si4-N5 -52°; C3-Si4-N5-C6 -57°; Si4-N5-C6-C7 174° | 0.000
2: C1-C2-C3-Si4 102°; C2-C3-Si4-N5 43°; C3-Si4-N5-C6 60°; Si4-N5-C6-C7 179° | 0.014
3: C1-C2-C3-Si4 -102°; C2-C3-Si4-N5 -41°; C3-Si4-N5-C6 -59°; Si4-N5-C6-C7 179° | 0.020
4: C1-C2-C3-Si4 -102°; C2-C3-Si4-N5 -175°; C3-Si4-N5-C6 65°; Si4-N5-C6-C7 179° | 0.035
5: C1-C2-C3-Si4 107°; C2-C3-Si4-N5 -51°; C3-Si4-N5-C6 -177°; Si4-N5-C6-C7 -176° | 0.043

CSC(F)(F)c1nc(P(C)C)n(B(O)O/C=N/O)n1

1: C1-S2-C3-F4 52°; S2-C3-C6-N7 70°; N7-C8-P9-C10 8°; C8-N12-B13-O14 -177°; N12-B13-O14-H29 0°; hydrogen bond O14-H···N19 2.24 Å | 0.000
2: C1-S2-C3-F4 -174°; S2-C3-C6-N7 -168°; N7-C8-P9-C10 9°; C8-N12-B13-O14 -174°; N12-B13-O14-H29 1°; hydrogen bond O14-H···N19 2.24 Å | 0.044
3: C1-S2-C3-F4 -63°; S2-C3-C6-N7 55°; N7-C8-P9-C10 6°; C8-N12-B13-O14 6°; N12-B13-O14-H29 -178°; hydrogen bond O14-H···N17 1.90 Å | 0.048
4: C1-S2-C3-F4 -65°; S2-C3-C6-N7 -137°; N7-C8-P9-C10 -9°; C8-N12-B13-O14 177°; N12-B13-O14-H29 0°; hydrogen bond O14-H···N19 2.23 Å | 0.052